Vibrations (calculated, gas phase, harmonic)

Cn1nnnc1/N=C(\n1nnc(C#N)n1)C(C)(C)C, C9H12N10:

Vibrational wavenumbers, cm⁻¹: 17, 30, 41, 75, 81, 86, 102, 121, 166, 195, 209, 220, 237, 247, 256, 277, 292, 308, 327, 368, 388, 415, 475, 490, 538, 548, 584, 660, 704, 708, 722, 746, 750, 765, 793, 863, 955, 963, 976, 1008, 1010, 1035, 1053, 1058, 1070, 1097, 1122, 1163, 1196, 1235, 1242, 1262, 1268, 1286, 1306, 1321, 1372, 1395, 1405, 1408, 1436, 1451, 1485, 1491, 1493, 1495, 1496, 1502, 1508, 1512, 1514, 1529, 1572, 1726, 2312, 3040, 3043, 3047, 3072, 3119, 3120, 3124, 3127, 3139, 3149, 3156, 3182
Zero-point energy: 615.2 kJ/mol
Entropy at 298.15 K (vibrations below 60 cm^-1 counted as 60): 573.2 J/(mol K)
Rotational constants (GHz): 0.476, 0.341, 0.226

Cn1nnnc1N[C@@H]1CNC[C@H](CCc2cccc(C(N)=O)n2)C1, C15H22N8O:

Vibrational wavenumbers, cm⁻¹: 28, 31, 41, 63, 70, 79, 92, 101, 125, 132, 168, 171, 200, 205, 217, 248, 254, 287, 306, 321, 349, 371, 394, 406, 410, 432, 447, 460, 487, 508, 525, 533, 571, 610, 614, 633, 652, 695, 713, 721, 733, 756, 767, 774, 833, 844, 858, 880, 885, 910, 927, 941, 956, 974, 996, 1003, 1012, 1017, 1020, 1069, 1079, 1094, 1108, 1112, 1129, 1130, 1137, 1156, 1167, 1169, 1180, 1194, 1197, 1223, 1241, 1245, 1266, 1283, 1285, 1304, 1318, 1324, 1326, 1331, 1350, 1371, 1384, 1390, 1400, 1406, 1414, 1419, 1449, 1458, 1465, 1481, 1485, 1487, 1491, 1496, 1498, 1500, 1504, 1508, 1518, 1594, 1603, 1621, 1638, 1750, 2988, 3004, 3016, 3020, 3028, 3038, 3054, 3064, 3071, 3072, 3076, 3087, 3117, 3150, 3174, 3186, 3202, 3227, 3512, 3543, 3578, 3717
Zero-point energy: 1013.4 kJ/mol
Entropy at 298.15 K (vibrations below 60 cm^-1 counted as 60): 638.6 J/(mol K)
Rotational constants (GHz): 0.303, 0.238, 0.170

Cn1nnnc1SC[C@@H]1CN[C@@]2(OC(F)(F)F)CS[C@@H]2C1, C10H14F3N5OS2:

Vibrational wavenumbers, cm⁻¹: 19, 23, 35, 50, 52, 71, 85, 126, 154, 167, 177, 207, 212, 239, 252, 264, 290, 323, 368, 382, 406, 427, 454, 460, 493, 498, 519, 536, 581, 607, 645, 691, 694, 698, 716, 725, 740, 779, 784, 792, 840, 857, 908, 913, 952, 979, 994, 1037, 1040, 1064, 1081, 1097, 1120, 1122, 1142, 1160, 1178, 1180, 1184, 1196, 1201, 1220, 1230, 1255, 1275, 1280, 1297, 1313, 1318, 1321, 1339, 1360, 1385, 1393, 1422, 1443, 1448, 1455, 1488, 1493, 1497, 1500, 1503, 1516, 1526, 2993, 3055, 3058, 3061, 3066, 3070, 3097, 3100, 3114, 3127, 3138, 3180, 3182, 3550
Zero-point energy: 688.2 kJ/mol
Entropy at 298.15 K (vibrations below 60 cm^-1 counted as 60): 606.8 J/(mol K)
Rotational constants (GHz): 0.593, 0.118, 0.107

Cn1nnnc1SC[C@@H]1CN[C@@]2(OC(F)(F)F)CS[C@H]2C1, C10H14F3N5OS2:

Vibrational wavenumbers, cm⁻¹: 26, 36, 57, 57, 82, 93, 116, 126, 132, 150, 184, 216, 224, 246, 265, 276, 293, 311, 332, 374, 420, 435, 449, 464, 483, 498, 537, 596, 618, 633, 674, 680, 693, 700, 717, 728, 733, 765, 790, 802, 848, 864, 882, 926, 980, 999, 999, 1022, 1046, 1049, 1067, 1100, 1101, 1130, 1145, 1150, 1160, 1164, 1195, 1202, 1221, 1224, 1249, 1255, 1273, 1273, 1295, 1302, 1316, 1324, 1332, 1356, 1373, 1396, 1418, 1446, 1450, 1457, 1476, 1486, 1491, 1492, 1503, 1524, 1530, 3011, 3038, 3046, 3058, 3068, 3078, 3092, 3101, 3120, 3128, 3150, 3151, 3183, 3510
Zero-point energy: 689.3 kJ/mol
Entropy at 298.15 K (vibrations below 60 cm^-1 counted as 60): 595.5 J/(mol K)
Rotational constants (GHz): 0.383, 0.249, 0.193

Cn1nnnc1SC[C@@H]1CN[C@]2(OC(F)(F)F)CS[C@H]2C1, C10H14F3N5OS2:

Vibrational wavenumbers, cm⁻¹: 24, 30, 43, 60, 65, 83, 99, 123, 142, 171, 206, 212, 218, 224, 257, 261, 288, 319, 365, 386, 413, 426, 456, 466, 504, 510, 515, 565, 585, 630, 650, 686, 691, 712, 718, 725, 744, 774, 795, 809, 848, 873, 905, 932, 944, 977, 997, 1004, 1024, 1038, 1066, 1094, 1097, 1130, 1160, 1161, 1164, 1195, 1201, 1205, 1214, 1221, 1238, 1249, 1253, 1280, 1288, 1294, 1322, 1328, 1340, 1360, 1380, 1402, 1416, 1443, 1448, 1459, 1484, 1491, 1496, 1497, 1503, 1506, 1526, 3038, 3052, 3054, 3064, 3068, 3084, 3087, 3116, 3132, 3136, 3142, 3182, 3192, 3499
Zero-point energy: 689.3 kJ/mol
Entropy at 298.15 K (vibrations below 60 cm^-1 counted as 60): 601.2 J/(mol K)
Rotational constants (GHz): 0.465, 0.151, 0.143

FC#C[C@@H]1CCCC[C@H]2CCN[C@]2(C(F)F)N1, C12H17F3N2:

Vibrational wavenumbers, cm⁻¹: 42, 52, 81, 104, 114, 126, 158, 190, 209, 227, 251, 281, 291, 317, 328, 347, 376, 386, 446, 471, 480, 497, 511, 586, 599, 620, 713, 738, 761, 814, 820, 833, 855, 868, 888, 962, 965, 980, 1003, 1033, 1046, 1071, 1086, 1098, 1114, 1129, 1131, 1162, 1171, 1189, 1200, 1221, 1238, 1252, 1262, 1270, 1284, 1298, 1313, 1341, 1345, 1354, 1366, 1378, 1384, 1395, 1399, 1402, 1413, 1424, 1477, 1483, 1492, 1508, 1511, 1521, 1525, 1533, 2400, 3020, 3033, 3035, 3045, 3049, 3056, 3058, 3074, 3078, 3087, 3094, 3096, 3098, 3101, 3115, 3522, 3524
Zero-point energy: 751.2 kJ/mol
Entropy at 298.15 K (vibrations below 60 cm^-1 counted as 60): 524.7 J/(mol K)
Rotational constants (GHz): 0.671, 0.346, 0.285